# Computed conformers (gas phase, atoms numbered as in the SMILES, hydrogens last, ±0.004 eV)

## C#CCC(=O)O/N=C/OC

conformer	shape	energy above the lowest (eV)
1	C2-C3-C4-O5 -140°; C3-C4-O6-N7 178°; C4-O6-N7-C8 178°; N7-C8-O9-C10 1°	0.000
2	C2-C3-C4-O5 0°; C3-C4-O6-N7 180°; C4-O6-N7-C8 180°; N7-C8-O9-C10 0°	0.005
3	C2-C3-C4-O5 -12°; C3-C4-O6-N7 174°; C4-O6-N7-C8 166°; N7-C8-O9-C10 1°	0.006
4	C2-C3-C4-O5 -111°; C3-C4-O6-N7 3°; C4-O6-N7-C8 -170°; N7-C8-O9-C10 -1°	0.021
5	C2-C3-C4-O5 0°; C3-C4-O6-N7 0°; C4-O6-N7-C8 -180°; N7-C8-O9-C10 0°	0.029

17
C#CCC(=O)O/N=C/OC conformer 1, 0.000 eV
C 3.78 0.21 0.81
C 3.02 -0.67 0.52
C 2.10 -1.76 0.20
C 0.63 -1.42 0.31
O -0.20 -2.15 0.77
O 0.41 -0.19 -0.22
N -0.97 0.16 -0.19
C -1.06 1.34 -0.66
O -2.23 1.96 -0.77
C -3.36 1.21 -0.30
H 4.45 1.00 1.06
H 2.27 -2.61 0.86
H 2.28 -2.10 -0.82
H -0.22 1.93 -1.01
H -4.21 1.85 -0.45
H -3.23 0.97 0.75
H -3.46 0.29 -0.87

17
C#CCC(=O)O/N=C/OC conformer 2, 0.005 eV
C -0.24 -3.67 2.91
C 0.17 -2.61 2.50
C 0.68 -1.34 2.01
C -0.02 -0.88 0.74
O -0.88 -1.44 0.15
O 0.54 0.32 0.40
N -0.03 0.85 -0.79
C 0.54 1.97 -1.02
O 0.22 2.70 -2.08
C -0.81 2.16 -2.91
H -0.61 -4.60 3.27
H 1.74 -1.40 1.81
H 0.55 -0.56 2.77
H 1.31 2.40 -0.40
H -0.94 2.88 -3.71
H -1.73 2.03 -2.34
H -0.50 1.19 -3.30

17
C#CCC(=O)O/N=C/OC conformer 3, 0.006 eV
C -1.32 -1.81 -4.11
C -1.39 -1.60 -2.93
C -1.50 -1.35 -1.50
C -0.32 -0.58 -0.94
O 0.71 -0.35 -1.49
O -0.65 -0.19 0.32
N 0.44 0.44 0.99
C -0.03 1.02 2.02
O 0.75 1.67 2.87
C 2.14 1.70 2.51
H -1.25 -1.98 -5.15
H -1.55 -2.30 -0.95
H -2.41 -0.81 -1.26
H -1.08 1.02 2.30
H 2.63 2.28 3.29
H 2.54 0.69 2.48
H 2.27 2.16 1.54

17
C#CCC(=O)O/N=C/OC conformer 4, 0.021 eV
C 1.48 0.76 -2.20
C 1.37 -0.25 -1.56
C 1.27 -1.49 -0.79
C 1.74 -1.32 0.64
O 2.74 -1.82 1.08
O 0.98 -0.57 1.48
N -0.21 -0.09 0.88
C -0.74 0.76 1.68
O -1.87 1.38 1.39
C -2.44 1.07 0.12
H 1.58 1.65 -2.77
H 0.24 -1.84 -0.80
H 1.91 -2.25 -1.22
H -0.31 1.02 2.64
H -3.31 1.70 0.03
H -2.71 0.02 0.08
H -1.72 1.28 -0.67

## COC(=O)C(C)(C)CSC

conformer	shape	energy above the lowest (eV)
1	C1-O2-C3-O4 1°; O2-C3-C5-C6 21°; C3-C5-C8-S9 -61°; C5-C8-S9-C10 113°	0.000
2	C1-O2-C3-O4 0°; O2-C3-C5-C6 180°; C3-C5-C8-S9 66°; C5-C8-S9-C10 -79°	0.008
3	C1-O2-C3-O4 2°; O2-C3-C5-C6 166°; C3-C5-C8-S9 55°; C5-C8-S9-C10 96°	0.021
4	C1-O2-C3-O4 -3°; O2-C3-C5-C6 66°; C3-C5-C8-S9 -59°; C5-C8-S9-C10 167°	0.024
5	C1-O2-C3-O4 0°; O2-C3-C5-C6 -66°; C3-C5-C8-S9 178°; C5-C8-S9-C10 -99°	0.048

## O=C(O)C(Nc1cccs1)C(=O)O

conformer	shape	energy above the lowest (eV)
1	O1-C2-O3-H14 176°; O1-C2-C4-N5 179°; C2-C4-N5-C6 -98°; C4-N5-C6-C7 32°; C2-C4-C11-O12 -137°; hydrogen bond N5-H···O12 2.11 Å; hydrogen bond O13-H···O1 1.86 Å	0.000
2	O1-C2-O3-H14 -170°; O1-C2-C4-N5 12°; C2-C4-N5-C6 -128°; C4-N5-C6-C7 124°; C2-C4-C11-O12 56°; hydrogen bond O3-H···O12 1.85 Å; hydrogen bond N5-H···O1 2.11 Å	0.013
3	O1-C2-O3-H14 -4°; O1-C2-C4-N5 -27°; C2-C4-N5-C6 -83°; C4-N5-C6-C7 95°; C2-C4-C11-O12 38°	0.143
4	O1-C2-O3-H14 -177°; O1-C2-C4-N5 154°; C2-C4-N5-C6 -80°; C4-N5-C6-C7 -98°; C2-C4-C11-O12 167°; hydrogen bond O13-H···O1 1.73 Å	0.147
5	O1-C2-O3-H14 2°; O1-C2-C4-N5 -92°; C2-C4-N5-C6 -105°; C4-N5-C6-C7 28°; C2-C4-C11-O12 -117°; hydrogen bond N5-H···O12 2.16 Å	0.192

## CN(C)CSC(=O)CS

conformer	shape	energy above the lowest (eV)
1	C1-N2-C4-S5 -64°; N2-C4-S5-C6 -96°; C4-S5-C6-O7 -5°; S5-C6-C8-S9 -101°; C6-C8-S9-H20 -61°	0.000
2	C1-N2-C4-S5 65°; N2-C4-S5-C6 -99°; C4-S5-C6-O7 2°; S5-C6-C8-S9 109°; C6-C8-S9-H20 57°	0.016
3	C1-N2-C4-S5 -64°; N2-C4-S5-C6 -96°; C4-S5-C6-O7 -3°; S5-C6-C8-S9 148°; C6-C8-S9-H20 43°	0.020
4	C1-N2-C4-S5 -65°; N2-C4-S5-C6 176°; C4-S5-C6-O7 2°; S5-C6-C8-S9 -140°; C6-C8-S9-H20 -44°	0.119
5	C1-N2-C4-S5 -65°; N2-C4-S5-C6 -176°; C4-S5-C6-O7 -4°; S5-C6-C8-S9 -87°; C6-C8-S9-H20 66°	0.135

## CC(C)[C@H]1CCC[C@H](C2CC2)C1

conformer	shape	energy above the lowest (eV)
1	C1-C2-C4-C5 59°; C7-C8-C9-C10 83°; C2 on C4 axial; C9 on C8 equatorial	0.000
2	C1-C2-C4-C5 57°; C7-C8-C9-C10 -48°; C2 on C4 axial; C9 on C8 equatorial	0.081
3	C1-C2-C4-C5 61°; C7-C8-C9-C10 85°	0.191
4	C1-C2-C4-C5 55°; C7-C8-C9-C10 152°	0.198
5	C1-C2-C4-C5 -72°; C7-C8-C9-C10 81°	0.203

## C#C[C@H]1CC[C@H](OC)[C@H](OC)C1

conformer	shape	energy above the lowest (eV)
1	C5-C6-O7-C8 73°; C6-C9-O10-C11 89°; C2 on C3 equatorial; O7 on C6 equatorial; O10 on C9 axial	0.000
2	C5-C6-O7-C8 151°; C6-C9-O10-C11 163°; C2 on C3 axial; O7 on C6 axial; O10 on C9 equatorial	0.000
3	C5-C6-O7-C8 179°; C6-C9-O10-C11 164°; C2 on C3 equatorial; O7 on C6 equatorial; O10 on C9 axial	0.021
4	C5-C6-O7-C8 88°; C6-C9-O10-C11 163°; C2 on C3 axial; O7 on C6 axial; O10 on C9 equatorial	0.045